Calculated positions (Å), relaxed molecules. Atoms in no particular order

atom,x (Å),y (Å),z (Å)
O1,-2.533,-1.307,0.197
O2,-1.745,1.933,-0.124
O3,-1.420,1.038,1.913
F4,3.172,-2.272,-2.365
C5,-1.271,1.088,0.588
H6,-0.333,0.858,-1.899
F7,4.031,-0.599,-1.338
H8,-0.828,-2.214,-0.381
C9,-0.449,-0.084,0.101
H10,1.773,-0.199,-2.591
C11,3.209,-1.636,-1.195
F12,3.700,-2.449,-0.284
C13,-2.281,2.053,2.449
C14,0.184,0.189,-1.227
O15,1.979,-1.255,-0.789
H16,0.311,-0.338,0.844
C17,1.315,-0.372,-1.631
H18,-3.282,1.939,2.044
H19,-1.900,3.039,2.197
H20,-2.278,1.899,3.521
C21,-1.352,-1.309,-0.030

SMILES: COC(=O)[C@@H](C=O)/C=C\OC(F)(F)F


atom,x (Å),y (Å),z (Å)
H1,1.968,-0.506,-2.366
H2,0.690,3.344,-1.523
H3,2.076,2.469,-0.839
O4,-0.718,-1.539,0.900
H5,-2.344,-0.273,0.664
H6,-2.440,-2.680,0.748
C7,-1.482,-2.664,1.276
H8,-1.618,-0.269,2.273
H9,0.945,1.118,1.519
H10,-1.674,-2.662,2.353
Si11,-0.278,1.105,0.680
H12,-0.910,-3.550,1.013
C13,1.302,2.446,-1.607
C14,1.523,-0.367,-1.381
H15,1.782,2.459,-2.586
C16,-1.388,-0.326,1.200
P17,0.225,0.945,-1.490
H18,-1.020,2.367,0.907
H19,1.055,-1.301,-1.074
H20,2.309,-0.115,-0.669

SMILES: COC[SiH2]P(C)C


atom,x (Å),y (Å),z (Å)
C1,1.747,-0.523,0.492
C2,-1.518,-1.166,-3.063
C3,1.032,0.479,1.157
H4,-1.936,0.119,-0.450
H5,-0.344,-2.781,-2.167
H6,0.339,3.197,2.199
O7,-2.231,-1.835,-2.024
C8,1.141,-1.271,-0.504
H9,-1.567,-1.642,-4.035
H10,-0.193,2.010,3.425
H11,-0.880,1.461,1.314
C12,-0.185,-1.036,-0.866
H13,1.705,-2.048,-1.004
S14,1.898,1.366,2.404
C15,-0.804,-1.820,-1.963
C16,0.663,2.527,2.993
C17,-0.298,0.705,0.808
H18,-1.601,-0.085,-3.050
H19,2.777,-0.715,0.764
H20,1.154,3.108,3.769
C21,-0.898,-0.048,-0.196

SMILES: CSc1ccc([C@@H]2CO2)cc1


atom,x (Å),y (Å),z (Å)
N1,3.898,-0.914,1.998
C2,-0.392,0.817,0.088
C3,-3.476,0.224,-2.906
C4,-1.187,1.129,-2.194
O5,-0.539,2.137,-2.396
H6,3.533,-2.542,0.799
H7,-4.256,0.335,-3.647
C8,3.084,-1.666,1.250
H9,-1.707,-0.547,-0.840
C10,-2.109,0.628,-3.260
C11,2.033,0.544,2.411
C12,3.365,0.172,2.561
H13,4.033,0.771,3.166
H14,0.177,1.730,-0.041
H15,-0.966,-1.467,2.250
H16,-0.545,0.836,2.192
H17,1.133,-2.020,0.414
C18,1.199,-0.246,1.631
C19,-0.253,0.126,1.407
H20,-1.914,1.025,-4.247
C21,1.743,-1.378,1.033
O22,-2.485,-0.749,-3.206
H23,1.659,1.432,2.902
C24,-1.139,0.368,-0.922
H25,-3.785,0.258,-1.869
O26,-1.104,-1.002,1.422

SMILES: O=C(/C=C/[C@@H](O)c1ccncc1)[C@@H]1CO1


atom,x (Å),y (Å),z (Å)
O1,0.742,-0.405,-0.796
H2,1.313,-2.051,-2.441
H3,-4.967,-0.946,2.121
H4,1.945,1.808,-0.133
H5,-1.650,0.364,-1.328
H6,2.235,-0.547,0.621
O7,0.184,0.557,1.162
C8,-2.579,0.355,0.625
H9,2.542,1.372,-1.731
H10,-4.576,0.769,2.336
C11,-4.070,0.092,0.318
H12,-2.247,-0.031,2.830
C13,-2.769,-0.406,1.955
H14,-2.539,-1.466,1.827
C15,-4.288,-0.150,1.828
O16,4.437,2.581,-0.535
C17,2.892,-1.301,-1.264
H18,3.950,-1.344,-1.038
H19,-1.689,-1.205,-0.562
C20,-0.139,0.056,0.114
C21,2.367,-2.077,-2.209
C22,3.995,1.359,-0.181
C23,2.597,1.120,-0.672
H24,5.324,2.667,-0.163
H25,-2.418,1.414,0.835
H26,-4.187,-0.835,-0.245
O27,4.659,0.589,0.464
C28,2.129,-0.312,-0.438
C29,-1.551,-0.139,-0.364
H30,-4.639,0.879,-0.171
H31,2.993,-2.762,-2.762

SMILES: C=C[C@@H](CC(=O)O)OC(=O)CC1CCC1


atom,x (Å),y (Å),z (Å)
N1,-4.051,-0.956,1.440
H2,-0.416,-2.660,-0.461
H3,2.620,-1.276,-0.715
H4,1.306,1.554,2.194
C5,-0.472,-0.780,-1.413
Si6,1.487,0.851,-0.166
H7,2.522,2.509,1.344
H8,-1.684,-1.338,2.416
C9,-0.500,-2.112,-1.389
H10,1.019,2.462,-1.999
O11,-5.069,-0.700,0.806
H12,-2.935,-0.188,-0.180
H13,-0.559,-0.256,-2.358
C14,-1.664,-0.868,1.444
C15,1.787,1.716,-1.791
H16,0.811,2.861,1.116
C17,1.534,2.056,1.253
H18,1.806,1.009,-2.621
C19,2.685,-0.548,0.093
C20,-0.273,0.105,-0.227
O21,-4.035,-1.472,2.550
H22,-0.621,-2.678,-2.300
H23,-0.998,0.927,-0.250
H24,3.710,-0.176,0.134
H25,2.749,2.230,-1.772
H26,2.476,-1.064,1.030
O27,-0.426,-0.599,1.025
C28,-2.808,-0.610,0.799

SMILES: C=C[C@@H](O/C=C/[N+](=O)[O-])[Si](C)(C)C


atom,x (Å),y (Å),z (Å)
N1,0.366,-0.235,0.171
N2,-1.642,-1.177,-0.834
C3,1.547,-0.677,-2.374
H4,-0.120,2.132,1.882
H5,1.201,-1.575,1.504
H6,2.029,0.034,-1.716
H7,-2.128,-0.538,1.141
C8,0.468,-1.367,-2.011
H9,0.560,0.662,-0.268
C10,-0.203,-1.281,-0.664
H11,0.686,3.732,1.897
H12,-0.031,-2.223,-0.135
C13,2.017,0.331,1.841
H14,1.973,-0.809,-3.359
H15,0.923,2.601,3.262
H16,-3.412,-1.368,0.241
C17,-2.044,0.065,-1.475
S18,2.194,2.003,1.336
H19,-2.053,-2.294,0.882
C20,0.764,2.687,2.189
C21,-2.341,-1.347,0.427
H22,-3.113,0.025,-1.682
H23,-1.514,0.188,-2.417
C24,1.207,-0.535,1.192
H25,2.669,-0.003,2.633
H26,-1.853,0.946,-0.847
O27,1.850,2.085,-0.120
H28,0.001,-2.062,-2.697

SMILES: C=C[C@@H](N/C=C\[S@](C)=O)N(C)C


atom,x (Å),y (Å),z (Å)
S1,0.196,1.303,-0.456
H2,-1.566,-0.339,-0.479
C3,0.188,-0.479,1.599
C4,1.082,0.186,0.655
H5,1.803,0.792,1.200
H6,-1.514,0.667,-1.938
H7,1.625,-0.566,0.087
N8,-0.551,-1.017,2.307
H9,-0.351,-0.657,-1.750
C10,-0.912,0.111,-1.223

SMILES: CSCC#N